Proton affinities (calculated, gas phase, 298.15 K, machine-learned potential, ±0.02 eV):

C=CC1CC1NC(C)=O:

ion formed: atom, proton affinity (eV)
- C=CC1CC1NC(C)=[OH+]: O, 9.449

CC(C)(C)c1cncs1:

- CC(C)(C)c1c[nH+]cs1: N, 9.658

CP[SiH3]:

- C[PH2+][SiH3]: P, 9.195

C=CC(CO)OC(C)=O:

- C=CC(CO)[OH+]C(C)=O: O, 8.217